Electron affinities of radicals, calculated (isolated molecules, 298.15 K, machine-learned potential, ±3 kJ/mol)

| radical | anion | electron affinity (kJ/mol) |
| --- | --- | --- |
| Cc1ccc2cc(C[NH])oc2c1 | Cc1ccc2cc(C[NH-])oc2c1 | 114 |
| CS(=O)(=O)[C]1CN(S)CCO1 | CS(=O)(=O)[C-]1CN(S)CCO1 | 189 |
| CS(=O)(=O)C1CN([S])CCO1 | CS(=O)(=O)C1CN([S-])CCO1 | 192 |
| [CH2]C(=O)Nc1ccc2ccc(N(C)C)cc2n1 | [CH2-]C(=O)Nc1ccc2ccc(N(C)C)cc2n1 | 206 |
| [CH2]C(=O)c1ccc2cccc(SC)c2c1 | [CH2-]C(=O)c1ccc2cccc(SC)c2c1 | 215 |
| [CH2]C(=O)Nc1ccc2cc(C=O)oc2c1 | [CH2-]C(=O)Nc1ccc2cc(C=O)oc2c1 | 220 |
| [CH2]S(=O)(=O)C1CN(S)CCO1 | [CH2-]S(=O)(=O)C1CN(S)CCO1 | 240 |
| [O]CC1(C(=O)OC(F)F)OCCC(O)C1Cl | O=C(OC(F)F)C1(C[O-])OCCC(O)C1Cl | 274 |
| CC(=O)[N]c1ccc2ccc(N(C)C)cc2n1 | CC(=O)[N-]c1ccc2ccc(N(C)C)cc2n1 | 276 |
| CC(=O)[N]c1ccc2cc(C=O)oc2c1 | CC(=O)[N-]c1ccc2cc(C=O)oc2c1 | 294 |
| C[Si](C)(C)C1=N[N]C=C1 | C[Si](C)(C)c1cc[n-]n1 | 297 |
| C#Cc1ncsc1OC(OC)c1c(S([CH2])(=O)=O)noc1S(C)(=O)=O | C#Cc1ncsc1OC(OC)c1c(S([CH2-])(=O)=O)noc1S(C)(=O)=O | 309 |
| C#Cc1ncsc1OC(OC)c1c(S(C)(=O)=O)noc1S([CH2])(=O)=O | C#Cc1ncsc1OC(OC)c1c(S(C)(=O)=O)noc1S([CH2-])(=O)=O | 322 |
| [C]#Cc1ncsc1OC(OC)c1c(S(C)(=O)=O)noc1S(C)(=O)=O | [C-]#Cc1ncsc1OC(OC)c1c(S(C)(=O)=O)noc1S(C)(=O)=O | 380 |